Effects of one substituent (calculated, gas phase, 298.15 K, machine-learned potential, ±2 kJ/mol):

Bond dissociation enthalpy

| substituent | molecule | product | bond dissociation enthalpy (kJ/mol) |
| --- | --- | --- | --- |
| vinyl | C#CC(O)C(=O)OCC=C | C#CC(O)C(=O)O[CH]C=C + [H] | 351.8 |
| ethynyl | C#CCOC(=O)C(O)C#C | C#C[CH]OC(=O)C(O)C#C + [H] | 369.0 |
| formyl | C#CC(O)C(=O)OCC=O | C#CC(O)C(=O)O[CH]C=O + [H] | 375.1 |
| acetyl | C#CC(O)C(=O)OCC(C)=O | C#CC(O)C(=O)O[CH]C(C)=O + [H] | 386.3 |
| carbamoyl | C#CC(O)C(=O)OCC(N)=O | C#CC(O)C(=O)O[CH]C(N)=O + [H] | 393.9 |
| methoxycarbonyl | C#CC(O)C(=O)OCC(=O)OC | C#CC(O)C(=O)O[CH]C(=O)OC + [H] | 395.6 |
| methylthio | C#CC(O)C(=O)OCSC | C#CC(O)C(=O)O[CH]SC + [H] | 396.5 |
| dimethylamino | C#CC(O)C(=O)OCN(C)C | C#CC(O)C(=O)O[CH]N(C)C + [H] | 404.7 |
| amino | C#CC(O)C(=O)OCN | C#CC(O)C(=O)O[CH]N + [H] | 407.3 |
| mercapto | C#CC(O)C(=O)OCS | C#CC(O)C(=O)O[CH]S + [H] | 408.5 |
| methoxy | C#CC(O)C(=O)OCOC | C#CC(O)C(=O)O[CH]OC + [H] | 412.4 |
| ethyl | C#CC(O)C(=O)OCCC | C#CC(O)C(=O)O[CH]CC + [H] | 414.5 |
| benzyl | C#CC(O)C(=O)OCCc1ccccc1 | C#CC(O)C(=O)O[CH]Cc1ccccc1 + [H] | 416.6 |
| acetamido | C#CC(O)C(=O)OCNC(C)=O | C#CC(O)C(=O)O[CH]NC(C)=O + [H] | 416.9 |
| tert-butyl | C#CC(O)C(=O)OCC(C)(C)C | C#CC(O)C(=O)O[CH]C(C)(C)C + [H] | 416.9 |
| H | C#CC(O)C(=O)OC | C#CC(O)C(=O)O[CH2] + [H] | 419.6 |
| methylsulfonyl | C#CC(O)C(=O)OCS(C)(=O)=O | C#CC(O)C(=O)O[CH]S(C)(=O)=O + [H] | 421.0 |
| trifluoromethyl | C#CC(O)C(=O)OCC(F)(F)F | C#CC(O)C(=O)O[CH]C(F)(F)F + [H] | 421.6 |
| acetoxy | C#CC(O)C(=O)OCOC(C)=O | C#CC(O)C(=O)O[CH]OC(C)=O + [H] | 424.6 |
| fluoro | C#CC(O)C(=O)OCF | C#CC(O)C(=O)O[CH]F + [H] | 426.8 |

| substituent | molecule | product | bond dissociation enthalpy (kJ/mol) |
| --- | --- | --- | --- |
| isopropyl | CC(C)c1cccc(C#N)c1 | CC(C)c1c[c]cc(C#N)c1 + [H] | 473.3 |
| cyclobutyl | N#Cc1cccc(C2CCC2)c1 | N#Cc1c[c]cc(C2CCC2)c1 + [H] | 473.5 |
| cyclopropyl | N#Cc1cccc(C2CC2)c1 | N#Cc1c[c]cc(C2CC2)c1 + [H] | 473.7 |
| phenyl | N#Cc1cccc(-c2ccccc2)c1 | N#Cc1c[c]cc(-c2ccccc2)c1 + [H] | 474.1 |
| hydroxymethyl | N#Cc1cccc(CO)c1 | N#Cc1c[c]cc(CO)c1 + [H] | 474.2 |
| methoxy | COc1cccc(C#N)c1 | COc1c[c]cc(C#N)c1 + [H] | 474.2 |
| 4-fluorophenyl | N#Cc1cccc(-c2ccc(F)cc2)c1 | N#Cc1c[c]cc(-c2ccc(F)cc2)c1 + [H] | 474.4 |
| H | N#Cc1ccccc1 | N#Cc1c[c]ccc1 + [H] | 474.4 |
| mercapto | N#Cc1cccc(S)c1 | N#Cc1c[c]cc(S)c1 + [H] | 474.7 |
| carbamoyl | N#Cc1cccc(C(N)=O)c1 | N#Cc1c[c]cc(C(N)=O)c1 + [H] | 475.3 |
| chloromethyl | N#Cc1cccc(CCl)c1 | N#Cc1c[c]cc(CCl)c1 + [H] | 475.3 |
| formyl | N#Cc1cccc(C=O)c1 | N#Cc1c[c]cc(C=O)c1 + [H] | 475.3 |
| methoxycarbonyl | COC(=O)c1cccc(C#N)c1 | COC(=O)c1c[c]cc(C#N)c1 + [H] | 475.8 |
| trifluoromethoxy | N#Cc1cccc(OC(F)(F)F)c1 | N#Cc1c[c]cc(OC(F)(F)F)c1 + [H] | 476.2 |
| methylsulfonyl | CS(=O)(=O)c1cccc(C#N)c1 | CS(=O)(=O)c1c[c]cc(C#N)c1 + [H] | 476.6 |
| cyano | N#Cc1cccc(C#N)c1 | N#Cc1c[c]cc(C#N)c1 + [H] | 477.6 |
| nitro | N#Cc1cccc([N+](=O)[O-])c1 | N#Cc1c[c]cc([N+](=O)[O-])c1 + [H] | 478.0 |

Deprotonation enthalpy

| substituent | molecule | product | deprotonation enthalpy (kJ/mol) |
| --- | --- | --- | --- |
| carboxymethyl | COC(=O)CC(=O)CC(=O)O | COC(=O)[CH-]C(=O)CC(=O)O | 1351.3 |
| mercapto | COC(=O)CC(=O)S | COC(=O)[CH-]C(=O)S | 1398.2 |
| 2-hydroxyethyl | COC(=O)CC(=O)CCO | COC(=O)[CH-]C(=O)CCO | 1400.3 |
| 4-(trifluoromethyl)phenyl | COC(=O)CC(=O)c1ccc(C(F)(F)F)cc1 | COC(=O)[CH-]C(=O)c1ccc(C(F)(F)F)cc1 | 1403.1 |
| hydroxy | COC(=O)CC(=O)O | COC(=O)[CH-]C(=O)O | 1404.8 |
| chloromethyl | COC(=O)CC(=O)CCl | COC(=O)[CH-]C(=O)CCl | 1410.0 |
| acetyl | COC(=O)CC(=O)C(C)=O | COC(=O)[CH-]C(=O)C(C)=O | 1411.0 |
| H | COC(=O)CC=O | COC(=O)[CH-]C=O | 1417.1 |
| propargyl | C#CCC(=O)CC(=O)OC | C#CCC(=O)[CH-]C(=O)OC | 1418.2 |
| allyl | C=CCC(=O)CC(=O)OC | C=CCC(=O)[CH-]C(=O)OC | 1423.8 |
| methyl | COC(=O)CC(C)=O | COC(=O)[CH-]C(C)=O | 1432.2 |
| phenyl | COC(=O)CC(=O)c1ccccc1 | COC(=O)[CH-]C(=O)c1ccccc1 | 1432.4 |